**Conformers, calculated (isolated molecules, atoms numbered as in the SMILES, hydrogens last, ±0.4 kJ/mol)**

COc1ccc(CO/C=C\CO)cc1

conformer	shape	ΔE (kJ/mol)
1	C1-O2-C3-C4 -2°; C5-C6-C7-O8 62°; C6-C7-O8-C9 68°; C7-O8-C9-C10 -126°; C9-C10-C11-O12 109°	0.0
2	C1-O2-C3-C4 -179°; C5-C6-C7-O8 64°; C6-C7-O8-C9 67°; C7-O8-C9-C10 -127°; C9-C10-C11-O12 109°	0.2
3	C1-O2-C3-C4 179°; C5-C6-C7-O8 52°; C6-C7-O8-C9 67°; C7-O8-C9-C10 -173°; C9-C10-C11-O12 -117°	3.6
4	C1-O2-C3-C4 0°; C5-C6-C7-O8 118°; C6-C7-O8-C9 -69°; C7-O8-C9-C10 165°; C9-C10-C11-O12 110°	3.8

O=C1N[C@@H](O)[C@@H]1S

conformer	shape	ΔE (kJ/mol)
1	N3-C4-O5-H10 47°; C4-C6-S7-H12 -133°	0.0
2	N3-C4-O5-H10 48°; C4-C6-S7-H12 -66°	1.4
3	N3-C4-O5-H10 -158°; C4-C6-S7-H12 -131°	6.1
4	N3-C4-O5-H10 -96°; C4-C6-S7-H12 -133°	6.3

O=C1N[C@@H](O)[C@H]1S

conformer	shape	ΔE (kJ/mol)
1	N3-C4-O5-H10 75°; C4-C6-S7-H12 112°	0.0
2	N3-C4-O5-H10 70°; C4-C6-S7-H12 -80°	0.6
3	N3-C4-O5-H10 -98°; C4-C6-S7-H12 47°	15.6

CC(C)NC(=O)NC1CC1

conformer	shape	ΔE (kJ/mol)
1	C1-C2-N4-C5 -75°; C2-N4-C5-O6 -12°; N4-C5-N7-C8 17°; C5-N7-C8-C9 -154°	0.0
2	C1-C2-N4-C5 80°; C2-N4-C5-O6 -7°; N4-C5-N7-C8 18°; C5-N7-C8-C9 -84°	1.2
3	C1-C2-N4-C5 72°; C2-N4-C5-O6 11°; N4-C5-N7-C8 -170°; C5-N7-C8-C9 -84°	7.1
4	C1-C2-N4-C5 -157°; C2-N4-C5-O6 -9°; N4-C5-N7-C8 171°; C5-N7-C8-C9 154°	8.6